Proton affinities, computed (isolated molecules, 298.15 K, machine-learned potential, ±0.5 kcal/mol)

C1CC(C2COOC2)C1

| ion formed | atom | proton affinity (kcal/mol) |
| --- | --- | --- |
| C1CC(C2CO[OH+]C2)C1 | O | 185.8 |

C1CC1C1COOC1

| ion formed | atom | proton affinity (kcal/mol) |
| --- | --- | --- |
| C1CC1C1CO[OH+]C1 | O | 185.2 |

C1COOC1

| ion formed | atom | proton affinity (kcal/mol) |
| --- | --- | --- |
| C1CO[OH+]C1 | O | 181.6 |

C=C(C)C1COOC1

| ion formed | atom | proton affinity (kcal/mol) |
| --- | --- | --- |
| C=C(C)C1CO[OH+]C1 | O | 186.6 |

C=CC1COOC1

| ion formed | atom | proton affinity (kcal/mol) |
| --- | --- | --- |
| C=CC1CO[OH+]C1 | O | 183.7 |

CC#CC1COOC1

| ion formed | atom | proton affinity (kcal/mol) |
| --- | --- | --- |
| CC#CC1CO[OH+]C1 | O | 184.8 |